**Geometry and vibrations, calculated (gas phase, Å, at the energy minimum)**

O=C(/C=C/CCO)Cc1ccco1, C10H12O3:

Harmonic vibrations (cm^-1): 8, 20, 49, 72, 80, 135, 140, 193, 280, 309, 321, 365, 387, 415, 478, 569, 609, 626, 678, 746, 771, 823, 846, 865, 879, 882, 900, 927, 944, 961, 1012, 1022, 1030, 1086, 1089, 1114, 1138, 1178, 1201, 1214, 1239, 1242, 1285, 1312, 1318, 1346, 1369, 1384, 1424, 1426, 1460, 1483, 1518, 1544, 1636, 1686, 1757, 3012, 3046, 3060, 3102, 3112, 3138, 3152, 3170, 3258, 3269, 3295, 3802
Zero-point energy: 534 kJ/mol
Entropy at 298.15 K (vibrations below 60 cm^-1 counted as 60): 480.0 J/(mol K)
Rotational constants (GHz): 0.995, 0.560, 0.409

25
O=C(/C=C/CCO)Cc1ccco1
O -1.296 0.938 -2.532
C -1.261 0.175 -1.590
C -0.038 -0.578 -1.210
C 1.143 -0.310 -1.776
C 2.429 -0.956 -1.380
C 3.217 -0.042 -0.441
O 2.568 0.134 0.802
C -2.478 -0.039 -0.701
C -2.147 0.224 0.725
C -2.011 1.364 1.450
C -1.575 0.965 2.755
C -1.478 -0.385 2.721
O -1.822 -0.857 1.491
H -0.128 -1.337 -0.441
H 1.176 0.477 -2.522
H 3.036 -1.155 -2.265
H 2.242 -1.901 -0.869
H 3.400 0.922 -0.927
H 4.181 -0.492 -0.214
H 1.684 0.474 0.634
H -3.267 0.622 -1.049
H -2.812 -1.074 -0.802
H -2.196 2.363 1.096
H -1.367 1.597 3.600
H -1.200 -1.126 3.446

O=C(/C=C\CCl)CCF, C6H8ClFO:

Harmonic vibrations (cm^-1): 2, 66, 87, 94, 123, 193, 251, 304, 340, 396, 503, 566, 685, 714, 812, 820, 906, 923, 1009, 1041, 1050, 1079, 1093, 1138, 1189, 1230, 1242, 1279, 1314, 1342, 1428, 1444, 1463, 1473, 1526, 1662, 1737, 3043, 3084, 3084, 3100, 3141, 3161, 3172, 3190
Zero-point energy: 344 kJ/mol
Entropy at 298.15 K (vibrations below 60 cm^-1 counted as 60): 422.3 J/(mol K)
Rotational constants (GHz): 6.036, 0.404, 0.384

17
O=C(/C=C\CCl)CCF
O 0.634 0.463 0.931
C 0.252 -0.194 -0.023
C -1.168 -0.237 -0.430
C -2.120 0.539 0.105
C -1.908 1.556 1.180
Cl -3.332 2.626 1.315
C 1.213 -1.008 -0.853
C 2.626 -0.918 -0.333
F 3.447 -1.701 -1.134
H -1.437 -0.935 -1.213
H -3.136 0.435 -0.254
H -1.768 1.083 2.149
H -1.043 2.180 0.988
H 1.165 -0.660 -1.887
H 0.877 -2.047 -0.862
H 2.699 -1.286 0.688
H 2.998 0.104 -0.365

O=C(/C=C\CCl)COC(F)(F)F, C6H6ClF3O2:

Harmonic vibrations (cm^-1): 6, 15, 42, 74, 114, 122, 155, 193, 282, 326, 378, 412, 439, 495, 580, 626, 630, 660, 701, 715, 788, 884, 913, 925, 1015, 1021, 1050, 1113, 1189, 1202, 1204, 1245, 1273, 1278, 1286, 1317, 1409, 1441, 1459, 1493, 1654, 1738, 3069, 3100, 3129, 3154, 3180, 3226
Zero-point energy: 315 kJ/mol
Entropy at 298.15 K (vibrations below 60 cm^-1 counted as 60): 469.5 J/(mol K)
Rotational constants (GHz): 2.497, 0.244, 0.232

18
O=C(/C=C\CCl)COC(F)(F)F
O 0.404 1.395 -1.227
C 0.077 0.449 -0.535
C -0.026 0.516 0.930
C 0.333 1.606 1.625
C 0.874 2.873 1.045
Cl 1.437 3.965 2.341
C -0.213 -0.858 -1.250
O -0.700 -1.834 -0.326
C -0.859 -3.063 -0.839
F -1.697 -3.075 -1.879
F -1.348 -3.844 0.104
F 0.293 -3.586 -1.267
H -0.397 -0.351 1.453
H 0.231 1.585 2.702
H 0.117 3.406 0.476
H 1.713 2.688 0.382
H 0.713 -1.201 -1.711
H -0.951 -0.670 -2.027

O=C(/C=C/CCl)COc1ccccc1, C11H11ClO2:

Harmonic vibrations (cm^-1): 18, 27, 44, 77, 91, 135, 194, 210, 230, 273, 293, 380, 420, 497, 517, 520, 568, 587, 622, 652, 705, 738, 766, 774, 805, 836, 904, 918, 954, 980, 999, 1006, 1014, 1014, 1037, 1047, 1102, 1111, 1171, 1173, 1199, 1207, 1253, 1290, 1305, 1319, 1334, 1348, 1362, 1379, 1470, 1484, 1494, 1534, 1639, 1652, 1691, 1755, 3055, 3074, 3111, 3123, 3150, 3186, 3193, 3206, 3212, 3215, 3216
Zero-point energy: 514 kJ/mol
Entropy at 298.15 K (vibrations below 60 cm^-1 counted as 60): 485.7 J/(mol K)
Rotational constants (GHz): 0.739, 0.391, 0.310

25
O=C(/C=C/CCl)COc1ccccc1
O 0.656 -0.509 2.952
C 0.559 0.260 2.018
C -0.732 0.816 1.548
C -1.869 0.384 2.095
C -3.250 0.813 1.746
Cl -3.331 2.075 0.497
C 1.822 0.729 1.307
O 1.612 1.148 -0.023
C 1.291 0.177 -0.932
C 1.196 -1.178 -0.630
C 0.857 -2.077 -1.642
C 0.612 -1.637 -2.934
C 0.711 -0.276 -3.221
C 1.048 0.628 -2.229
H -0.723 1.552 0.758
H -1.807 -0.370 2.874
H -3.822 -0.035 1.378
H -3.757 1.205 2.626
H 2.574 -0.058 1.379
H 2.190 1.608 1.835
H 1.377 -1.551 0.366
H 0.783 -3.128 -1.404
H 0.347 -2.341 -3.709
H 0.525 0.080 -4.224
H 1.129 1.686 -2.433

O=C(/C=C\CCl)COc1ccccc1, C11H11ClO2:

Harmonic vibrations (cm^-1): 7, 27, 42, 56, 91, 154, 173, 232, 261, 273, 358, 376, 419, 426, 510, 521, 584, 600, 628, 662, 704, 738, 766, 775, 804, 836, 863, 904, 931, 980, 999, 1014, 1014, 1017, 1046, 1062, 1102, 1112, 1172, 1180, 1198, 1200, 1252, 1262, 1281, 1291, 1333, 1361, 1378, 1442, 1481, 1483, 1494, 1534, 1639, 1652, 1669, 1742, 3054, 3094, 3111, 3167, 3183, 3187, 3194, 3199, 3205, 3211, 3216
Zero-point energy: 514 kJ/mol
Entropy at 298.15 K (vibrations below 60 cm^-1 counted as 60): 485.3 J/(mol K)
Rotational constants (GHz): 0.803, 0.379, 0.295

25
O=C(/C=C\CCl)COc1ccccc1
O -0.695 0.116 -2.847
C 0.126 -0.245 -2.025
C 0.038 -1.516 -1.279
C -1.094 -2.213 -1.115
C -2.440 -1.841 -1.637
Cl -3.689 -2.248 -0.420
C 1.348 0.629 -1.774
O 1.984 0.403 -0.537
C 1.305 0.790 0.588
C 1.949 0.520 1.795
C 1.340 0.861 2.991
C 0.087 1.472 2.998
C -0.544 1.739 1.793
C 0.057 1.404 0.579
H 0.947 -1.865 -0.807
H -1.057 -3.129 -0.538
H -2.682 -2.409 -2.532
H -2.525 -0.785 -1.861
H 1.057 1.673 -1.905
H 2.089 0.383 -2.534
H 2.920 0.047 1.770
H 1.844 0.649 3.923
H -0.388 1.732 3.932
H -1.516 2.210 1.783
H -0.461 1.623 -0.343

O=C(/C=C\CCl)Cc1ccc(C(F)(F)F)cc1, C12H10ClF3O:

Harmonic vibrations (cm^-1): 4, 15, 22, 31, 39, 72, 106, 151, 178, 212, 230, 294, 320, 327, 380, 408, 415, 426, 464, 510, 577, 585, 604, 642, 650, 695, 736, 752, 777, 806, 833, 858, 863, 885, 930, 958, 978, 996, 1012, 1038, 1059, 1091, 1112, 1136, 1179, 1188, 1207, 1208, 1222, 1239, 1258, 1282, 1300, 1336, 1352, 1358, 1444, 1451, 1478, 1487, 1558, 1629, 1667, 1673, 1742, 3059, 3094, 3124, 3161, 3179, 3181, 3183, 3191, 3209, 3214
Zero-point energy: 515 kJ/mol
Entropy at 298.15 K (vibrations below 60 cm^-1 counted as 60): 544.1 J/(mol K)
Rotational constants (GHz): 1.075, 0.130, 0.127

27
O=C(/C=C\CCl)Cc1ccc(C(F)(F)F)cc1
O 0.272 0.882 2.821
C 0.391 -0.032 2.029
C -0.604 -1.121 1.889
C -1.519 -1.449 2.811
C -1.725 -0.784 4.129
Cl -2.000 -2.031 5.386
C 1.578 -0.100 1.083
C 1.131 0.199 -0.327
C 1.247 -0.751 -1.340
C 0.819 -0.467 -2.631
C 0.266 0.776 -2.914
C -0.236 1.066 -4.297
F -0.232 2.374 -4.567
F -1.496 0.638 -4.464
F 0.504 0.460 -5.232
C 0.138 1.732 -1.911
C 0.570 1.441 -0.625
H -0.550 -1.707 0.980
H -2.179 -2.283 2.607
H -0.880 -0.182 4.433
H -2.617 -0.163 4.112
H 2.023 -1.095 1.126
H 2.308 0.632 1.422
H 1.684 -1.716 -1.121
H 0.922 -1.203 -3.415
H -0.288 2.698 -2.138
H 0.473 2.183 0.156